Tautomeric equilibria, computed (isolated molecules, 298.15 K, from a machine-learned potential, ±3 kJ/mol)

tautomer A: tautomer B | ΔH (A to B) (kJ/mol) | ΔG (A to B) (kJ/mol) | B at equilibrium (%)
CC(Nc1ccsc1)=C1CCNCCC1C(F)F: CC(=Nc1ccsc1)C1CCNCCC1C(F)F | -16.2 | -16.8 | >99
C=C(Nc1ccsc1)C1CCNCCC1C(F)F: CC(=Nc1ccsc1)C1CCNCCC1C(F)F | -32.9 | -37.4 | >99
C=C(O)C#Cc1nnoc1C(=O)OCOC(=C)O: CC(=O)C#Cc1nnoc1C(=O)OCOC(C)=O | -148.0 | -153.8 | >99
C=C(O)OCOC(=O)c1onnc1C#CC(C)=O: CC(=O)C#Cc1nnoc1C(=O)OCOC(C)=O | -110.1 | -111.1 | >99
C=C(O)C#Cc1nnoc1C(=O)OCOC(C)=O: CC(=O)C#Cc1nnoc1C(=O)OCOC(C)=O | -38.8 | -43.8 | >99
C=C(O)C#Cn1cncc1CC(C)C: CC(=O)C#Cn1cncc1CC(C)C | -47.4 | -49.5 | >99
C=C(O)C(=O)OCc1ccccc1: CC(=O)C(=O)OCc1ccccc1 | -14.7 | -18.6 | >99
C=C(O)C(C)(C)C1CCC(N(C)CS(N)(=O)=O)CC([Si](C)(C)C)C1: CC(=O)C(C)(C)C1CCC(N(C)CS(N)(=O)=O)CC([Si](C)(C)C)C1 | -54.8 | -59.2 | >99
C=C(O)C(C)(C)c1ccncc1: CC(=O)C(C)(C)c1ccncc1 | -50.9 | -54.2 | >99
C=C(O)C(C)(Oc1noc(F)n1)C(C#N)C(F)(F)F: CC(=O)C(C)(Oc1noc(F)n1)C(C#N)C(F)(F)F | -54.9 | -55.9 | >99